## Isomers, computed (gas phase, 298.15 K)

### C7H14BNO4 (±0.02 eV)

| isomer | ΔH relative to the lowest isomer listed (eV) |
| --- | --- |
| CC(C)(C)CC(=O)O/N=C/B(O)O | 1.658 |
| CC(=O)CCN(C)C(=O)CB(O)O | 0.000 |
| CO/C(CB(O)O)=N/CCC(C)=O | 0.924 |

### C17H20N4S (±0.014 eV)

| isomer | ΔH relative to the lowest isomer listed (eV) |
| --- | --- |
| C[C@@H](c1ccc2ccncc2c1)[C@@H]1CS[C@@H](C#N)C[C@H]1NN | 0.000 |
| C[C@@H](c1ccc2ccncc2c1)[C@@H]1CS[C@@H](C#N)C[C@@H]1NN | 0.070 |
| C[C@@H](c1ccc2ccncc2c1)[C@@H]1CS[C@H](C#N)C[C@H]1NN | 0.017 |
| C[C@@H](c1ccc2ccncc2c1)[C@H]1CS[C@@H](C#N)C[C@@H]1NN | 0.013 |

### C9H11FO2S (±0.02 eV)

| isomer | ΔH relative to the lowest isomer listed (eV) |
| --- | --- |
| CO[C@@](O)(CS)c1ccc(F)cc1 | 0.300 |
| CC(=O)O[C@@H](CCF)c1cccs1 | 0.000 |
| CO[C@@](O)(S)Cc1ccc(F)cc1 | 0.434 |

### C14H9BrN4O2 (±0.04 eV)

| isomer | ΔH relative to the lowest isomer listed (eV) |
| --- | --- |
| N#Cc1nc(Br)c(C(=O)/N=N/c2ccccc2)cc1CO | 2.114 |
| CC(=O)Nc1ccc(C(=O)c2ccncn2)c(Br)c1C#N | 0.000 |

### C12H21BN5O4PS (±0.015 eV)

| isomer | ΔH relative to the lowest isomer listed (eV) |
| --- | --- |
| CS[C@@H](CN)CC(=O)O/N=C/c1c(P(C)C)nnc(N)c1B(O)O | 0.000 |
| CS[C@@H](CN)CC(=O)O/N=C\c1c(P(C)C)nnc(N)c1B(O)O | 0.003 |

### C9H12O4 (±0.01 eV)

| isomer | ΔH relative to the lowest isomer listed (eV) |
| --- | --- |
| C=CC/C=C/C(=O)OCC(=O)OC | 0.000 |
| C=CC/C=C\C(=O)OCC(=O)OC | 0.060 |

### C11H14O3 (±0.03 eV)

| isomer | ΔH relative to the lowest isomer listed (eV) |
| --- | --- |
| CC(=O)OC[C@@H](CO)c1ccccc1 | 0.423 |
| COC(=O)Cc1ccccc1CCO | 0.547 |
| COC(=O)c1cccc(C(C)C)c1O | 0.000 |
| c1ccc(OC[C@@H]2CCOCO2)cc1 | 1.671 |
| C#C[C@@]1(O)[C@H](C=C)CCC[C@@H]1C(=O)O | 2.191 |

### C17H22N4O2 (±0.014 eV)

| isomer | ΔH relative to the lowest isomer listed (eV) |
| --- | --- |
| O=C([C@@H](c1cnoc1)c1c[nH]nn1)[C@]12CCCC[C@@H]1CCCC2 | 0.173 |
| O=C([C@@H](c1cnoc1)c1c[nH]nn1)[C@]12CCCC[C@H]1CCCC2 | 0.000 |